Enthalpies of isomers of C8H14O4S (calculated, isolated molecules, 298.15 K, ±0.01 eV)

isomer: enthalpy above the lowest of these (eV)
CS(=O)(=O)[C@@H]1C[C@@H](CO)CCC1=O: 0.000
CS(=O)(=O)[C@@H]1C[C@H](CO)CCC1=O: 0.095